A molecule relaxed and distorted: calculated positions (Å); atoms in the order of the SMILES, hydrogens last

## CN(C)[C@@H]1CC[C@H]1CC#N

Relaxed:
atom	x (Å)	y (Å)	z (Å)
C1	-1.318	1.519	0.983
N2	-0.194	0.685	1.365
C3	-0.417	0.103	2.677
C4	0.030	-0.357	0.394
C5	1.329	-1.176	0.535
C6	1.471	-1.135	-1.002
C7	0.493	0.059	-1.020
C8	-0.541	0.107	-2.134
C9	0.092	0.294	-3.440
N10	0.621	0.441	-4.458
H11	-1.109	2.016	0.038
H12	-2.252	0.944	0.880
H13	-1.473	2.287	1.740
H14	0.443	-0.500	2.963
H15	-0.540	0.897	3.412
H16	-1.314	-0.535	2.702
H17	-0.843	-1.031	0.314
H18	2.091	-0.571	1.023
H19	1.267	-2.149	1.014
H20	2.461	-0.977	-1.419
H21	1.024	-2.012	-1.472
H22	1.037	1.003	-0.955
H23	-1.257	0.915	-1.981
H24	-1.103	-0.828	-2.159

0.383 eV higher:
atom	x (Å)	y (Å)	z (Å)
C1	-1.302	1.522	0.976
N2	-0.157	0.666	1.354
C3	-0.454	0.080	2.682
C4	0.035	-0.375	0.387
C5	1.336	-1.156	0.538
C6	1.428	-1.106	-1.000
C7	0.476	0.047	-1.029
C8	-0.507	0.139	-2.131
C9	0.102	0.311	-3.441
N10	0.629	0.449	-4.484
H11	-1.098	2.014	0.040
H12	-2.219	0.960	0.891
H13	-1.496	2.269	1.752
H14	0.471	-0.483	2.961
H15	-0.523	0.878	3.434
H16	-1.319	-0.526	2.706
H17	-0.865	-1.035	0.338
H18	2.066	-0.577	1.005
H19	1.253	-2.169	1.013
H20	2.450	-0.944	-1.451
H21	1.034	-2.024	-1.506
H22	1.013	0.981	-0.914
H23	-1.242	0.905	-1.979
H24	-1.071	-0.833	-2.173